# Computed conformers (gas phase, atoms numbered as in the SMILES, hydrogens last, ±0.1 kcal/mol)

## OC/C=C/c1nnns1

conformer: shape, energy above the lowest (kcal/mol)
1: H10-O1-C2-C3 -180°; O1-C2-C3-C4 0°; C3-C4-C5-N6 0°, 0.00
2: H10-O1-C2-C3 -74°; O1-C2-C3-C4 -5°; C3-C4-C5-N6 -6°, 0.29
3: H10-O1-C2-C3 -59°; O1-C2-C3-C4 124°; C3-C4-C5-N6 1°, 1.18
4: H10-O1-C2-C3 172°; O1-C2-C3-C4 131°; C3-C4-C5-N6 -178°, 1.25
5: H10-O1-C2-C3 -72°; O1-C2-C3-C4 -120°; C3-C4-C5-N6 177°, 1.83

## OC/C=C\c1nnns1

1: H10-O1-C2-C3 -75°; O1-C2-C3-C4 74°; C3-C4-C5-N6 -20°; hydrogen bond O1-H···N6 2.06 Å, 0.00
2: H10-O1-C2-C3 179°; O1-C2-C3-C4 -180°; C3-C4-C5-N6 0°, 1.10
3: H10-O1-C2-C3 77°; O1-C2-C3-C4 -163°; C3-C4-C5-N6 -11°, 1.88

## OC/C=C/c1nnoc1C#CCl

1: H13-O1-C2-C3 69°; O1-C2-C3-C4 6°; C3-C4-C5-N6 2°, 0.00
2: H13-O1-C2-C3 179°; O1-C2-C3-C4 0°; C3-C4-C5-N6 0°, 0.00
3: H13-O1-C2-C3 -57°; O1-C2-C3-C4 123°; C3-C4-C5-N6 1°, 0.35
4: H13-O1-C2-C3 -58°; O1-C2-C3-C4 122°; C3-C4-C5-N6 179°, 0.77
5: H13-O1-C2-C3 -180°; O1-C2-C3-C4 0°; C3-C4-C5-N6 -180°, 1.13